## Conformers (calculated, gas phase, atoms numbered as in the SMILES, hydrogens last, machine-learned potential, ±0.4 kJ/mol)

### CN(C)/C=C\[C@H]1C[C@@H]1Oc1ccccc1

conformer: shape | ΔE (kJ/mol)
- 1: C1-N2-C4-C5 -13°; C4-C5-C6-C7 169°; C7-C8-O9-C10 -148°; C8-O9-C10-C11 0° | 0.0
- 2: C1-N2-C4-C5 6°; C4-C5-C6-C7 155°; C7-C8-O9-C10 -147°; C8-O9-C10-C11 2° | 2.1
- 3: C1-N2-C4-C5 -36°; C4-C5-C6-C7 -130°; C7-C8-O9-C10 83°; C8-O9-C10-C11 -1° | 4.6

### CN(C)/C=C/[C@H]1C[C@H]1[S@@](C)=O

- 1: C1-N2-C4-C5 -8°; C4-C5-C6-C7 148°; C7-C8-S9-C10 -92° | 0.0
- 2: C1-N2-C4-C5 145°; C4-C5-C6-C7 157°; C7-C8-S9-C10 153° | 0.6
- 3: C1-N2-C4-C5 -145°; C4-C5-C6-C7 151°; C7-C8-S9-C10 153° | 1.4
- 4: C1-N2-C4-C5 -147°; C4-C5-C6-C7 27°; C7-C8-S9-C10 155° | 6.2

### CN(C)/C=C/[C@H]1C[C@@H]1[S@@](C)=O

- 1: C1-N2-C4-C5 -146°; C4-C5-C6-C7 23°; C7-C8-S9-C10 -147° | 0.0
- 2: C1-N2-C4-C5 -145°; C4-C5-C6-C7 -105°; C7-C8-S9-C10 -146° | 0.6
- 3: C1-N2-C4-C5 9°; C4-C5-C6-C7 -108°; C7-C8-S9-C10 89° | 3.7

### CN(C)/C=C\[C@H]1C[C@H]1[S@](C)=O

- 1: C1-N2-C4-C5 -3°; C4-C5-C6-C7 -144°; C7-C8-S9-C10 -94° | 0.0
- 2: C1-N2-C4-C5 -155°; C4-C5-C6-C7 -172°; C7-C8-S9-C10 140° | 8.2

### CN(C)/C=C/[C@H]1C[C@H]1[Si](C)(C)C

- 1: C1-N2-C4-C5 -146°; C4-C5-C6-C7 25°; C7-C8-Si9-C10 -105° | 0.0
- 2: C1-N2-C4-C5 144°; C4-C5-C6-C7 31°; C7-C8-Si9-C10 14° | 0.5
- 3: C1-N2-C4-C5 142°; C4-C5-C6-C7 155°; C7-C8-Si9-C10 -109° | 1.0
- 4: C1-N2-C4-C5 -143°; C4-C5-C6-C7 149°; C7-C8-Si9-C10 -107° | 1.5

### CN(C)/C=C/[C@H]1C[C@@H]1[Si](C)(C)C

- 1: C1-N2-C4-C5 -8°; C4-C5-C6-C7 144°; C7-C8-Si9-C10 -161° | 0.0
- 2: C1-N2-C4-C5 145°; C4-C5-C6-C7 -98°; C7-C8-Si9-C10 -153° | 2.6
- 3: C1-N2-C4-C5 144°; C4-C5-C6-C7 33°; C7-C8-Si9-C10 -146° | 3.1